# Isomers (computed, gas phase, 298.15 K)

## C9H12NP (±0.2 kcal/mol)

isomer: relative enthalpy (kcal/mol)
- CP(C)/C=C/C=C\C=C\C#N: 1.9
- CP(C)/C=C/C=C\C=C/C#N: 1.6
- CP(C)/C=C/C=C/C=C/C#N: 0.2
- CP(C)/C=C/C=C/C=C\C#N: 0.0

## C14H16O (±0.2 kcal/mol)

- C#C[C@@H]1CC[C@@H](c2ccc(OC)cc2)C1: 0.3
- C#C[C@@H]1CC[C@H](c2ccc(OC)cc2)C1: 0.0

## C14H14O (±0.2 kcal/mol)

- C#CC[C@@H]1CC[C@H](c2ccccc2)C1=O: 0.2
- C#CC[C@@H]1CC[C@@H](c2ccccc2)C1=O: 0.0

## C15H16F2N4O2 (±0.3 kcal/mol)

- C#C[C@@H]1c2c(nnnc2C(=O)O[C@@H]2CCCN2)CC[C@H]1C(F)F: 1.8
- C#C[C@@H]1c2c(nnnc2C(=O)O[C@H]2CCCN2)CC[C@H]1C(F)F: 1.7
- C#C[C@@H]1c2c(nnnc2C(=O)O[C@H]2CCCN2)CC[C@@H]1C(F)F: 0.9
- C#C[C@@H]1c2c(nnnc2C(=O)O[C@@H]2CCCN2)CC[C@@H]1C(F)F: 0.0

## C11H23NO2S (±0.7 kcal/mol)

- CO[C@@H]1CCC[C@](O)(N(C)CSC)CC1: 11.6
- N[C@@H]1CCS[C@H](CCO)[C@@H](CCCO)C1: 0.0

## C10H16F2 (±0.5 kcal/mol)

- CC(C)(C)/C(=C/C(F)F)C1CC1: 27.3
- CC(C)(C)/C=C(/C(F)F)C1CC1: 27.1
- CC(C)(C)C1=CCC[C@@H]1C(F)F: 0.7
- C=CC[C@H]1CC[C@H](C(F)F)CC1: 0.5
- CC(C)[C@@H]1C=CCC[C@H]1C(F)F: 0.0

## C6H3F6NO2 (±0.2 kcal/mol)

- O=C1NC(=O)[C@H](C(F)(F)F)[C@@H]1C(F)(F)F: 5.8
- O=C1NC(=O)[C@@H](C(F)(F)F)[C@@H]1C(F)(F)F: 0.0

## C9H12ClO4P (±0.7 kcal/mol)

- COP(=O)(OC)OCc1ccc(Cl)cc1: 0.1
- COP(=O)(OC)Oc1cccc(CCl)c1: 0.0